Bonds broken and formed (calculated, gas phase, 298.15 K, bond dissociation enthalpies in kJ/mol, machine-learned potential, ±3 kJ/mol)

CC(=O)c1ccc2nc(C(=O)O)[nH]c2c1 + CCl -> COC(=O)c1nc2ccc(C(C)=O)cc2[nH]1 + Cl; broken O-H in CC(=O)c1ccc2nc(C(=O)O)[nH]c2c1 478, C-Cl in CCl 350; formed O-C in COC(=O)c1nc2ccc(C(C)=O)cc2[nH]1 380, H-Cl in Cl 431; ΔH 828 - 811 = 17 kJ/mol

CC(=O)c1ccc2nc(C(C)C)[nH]c2c1 + CCl -> CC(=O)c1ccc2nc(C)[nH]c2c1 + CC(C)Cl; broken C-C in CC(=O)c1ccc2nc(C(C)C)[nH]c2c1 452, C-Cl in CCl 350; formed C-C in CC(=O)c1ccc2nc(C)[nH]c2c1 462, C-Cl in CC(C)Cl 357; ΔH 802 - 819 = -17 kJ/mol